Computed interaction energies (isolated molecules, molecules kept rigid in the shapes that they have in contact, zero with the same shapes far apart, machine-learned potential, ±0.004 eV)

N/C=C/Br and CC(C)=O, C···C

| distance (Å) | energy (eV) |
| --- | --- |
| 2.79 | -0.173 |
| 2.99 | -0.285 |
| 3.19 | -0.311 |
| 3.39 | -0.296 |
| 3.59 | -0.263 |
| 3.89 | -0.208 |
| 4.19 | -0.160 |
| 4.69 | -0.103 |
| 5.19 | -0.068 |
| 6.19 | -0.032 |
| 7.19 | -0.018 |
| 9.19 | -0.008 |

C#C/C=C/Cl and c1cc[nH]c1, Cl···N

| distance (Å) | energy (eV) |
| --- | --- |
| 3.15 | -0.108 |
| 3.35 | -0.188 |
| 3.55 | -0.207 |
| 3.75 | -0.196 |
| 3.95 | -0.173 |
| 4.25 | -0.134 |
| 4.55 | -0.101 |
| 5.05 | -0.061 |
| 5.55 | -0.037 |
| 6.55 | -0.014 |
| 7.55 | -0.007 |
| 9.55 | -0.002 |

COC and Nc1ccccc1, O···H

| distance (Å) | energy (eV) |
| --- | --- |
| 1.64 | -0.090 |
| 1.84 | -0.221 |
| 2.04 | -0.249 |
| 2.24 | -0.234 |
| 2.44 | -0.205 |
| 2.74 | -0.157 |
| 3.04 | -0.118 |
| 3.54 | -0.073 |
| 4.04 | -0.046 |
| 5.04 | -0.021 |
| 6.04 | -0.011 |
| 8.04 | -0.004 |

CCC(C)=S and Clc1ccccc1, S···C

| distance (Å) | energy (eV) |
| --- | --- |
| 3.29 | -0.117 |
| 3.49 | -0.198 |
| 3.69 | -0.217 |
| 3.89 | -0.206 |
| 4.09 | -0.184 |
| 4.39 | -0.145 |
| 4.69 | -0.111 |
| 5.19 | -0.071 |
| 5.69 | -0.046 |
| 6.69 | -0.021 |
| 7.69 | -0.012 |
| 9.69 | -0.004 |

N=CC=O and N, H···N

| distance (Å) | energy (eV) |
| --- | --- |
| 1.74 | -0.111 |
| 1.94 | -0.213 |
| 2.14 | -0.235 |
| 2.34 | -0.223 |
| 2.54 | -0.198 |
| 2.84 | -0.156 |
| 3.14 | -0.120 |
| 3.64 | -0.079 |
| 4.14 | -0.053 |
| 5.14 | -0.027 |
| 6.14 | -0.015 |
| 8.14 | -0.007 |

CC(C)(O)C#N and O, H···O

| distance (Å) | energy (eV) |
| --- | --- |
| 1.54 | -0.208 |
| 1.74 | -0.378 |
| 1.94 | -0.416 |
| 2.14 | -0.396 |
| 2.34 | -0.353 |
| 2.64 | -0.282 |
| 2.94 | -0.218 |
| 3.44 | -0.139 |
| 3.94 | -0.088 |
| 4.94 | -0.037 |
| 5.94 | -0.017 |
| 7.94 | -0.005 |